## Computed deprotonation enthalpies (isolated molecules, 298.15 K, ±0.03 eV)

### COC(=O)c1cnccc1OC(C)C(=O)OC

ion formed: atom; deprotonation enthalpy (eV)
- COC(=O)c1cnccc1O[C-](C)C(=O)OC: C; 15.475

### COC(=O)c1cnncc1OC(=O)c1nn[nH]c1NC(C)=O

- COC(=O)c1cnncc1OC(=O)c1nn[nH]c1[N-]C(C)=O: N; 13.981
- COC(=O)c1cnncc1OC(=O)c1nn[n-]c1NC(C)=O: N; 14.076
- [CH2-]C(=O)Nc1[nH]nnc1C(=O)Oc1cnncc1C(=O)OC: C; 14.798